# Vibrations of CO[C@H]1CC[C@H](CO)C[C@@H]1CN, C9H19NO2, computed (isolated molecules, harmonic)

Vibrational wavenumbers, cm⁻¹: 52, 67, 89, 116, 131, 167, 186, 212, 237, 252, 259, 275, 291, 373, 395, 434, 450, 472, 511, 575, 622, 797, 840, 864, 881, 908, 947, 954, 992, 1006, 1022, 1060, 1067, 1099, 1105, 1129, 1130, 1148, 1169, 1173, 1188, 1213, 1223, 1248, 1256, 1266, 1299, 1308, 1311, 1331, 1343, 1361, 1373, 1391, 1399, 1409, 1422, 1431, 1458, 1481, 1490, 1496, 1503, 1506, 1510, 1518, 1524, 1661, 2984, 2988, 2997, 3001, 3002, 3008, 3016, 3021, 3031, 3036, 3055, 3066, 3082, 3083, 3106, 3131, 3510, 3593, 3861
Zero-point energy: 741 kJ/mol
Entropy at 298.15 K (vibrations below 60 cm^-1 counted as 60): 478.8 J/(mol K)
Rotational constants (GHz): 1.403, 0.573, 0.444